## Computed conformers (gas phase, atoms numbered as in the SMILES, hydrogens last, machine-learned potential, ±0.1 kcal/mol)

### Cc1ccc([SiH2]OC[N+](=O)[O-])cc1

conformer,shape,ΔE (kcal/mol)
1,C4-C5-Si6-O7 97°; C5-Si6-O7-C8 -22°; Si6-O7-C8-N9 -68°; O7-C8-N9-O10 18°,0.00
2,C4-C5-Si6-O7 -93°; C5-Si6-O7-C8 23°; Si6-O7-C8-N9 68°; O7-C8-N9-O10 -19°,0.01
3,C4-C5-Si6-O7 107°; C5-Si6-O7-C8 129°; Si6-O7-C8-N9 -73°; O7-C8-N9-O10 16°,1.33
4,C4-C5-Si6-O7 -79°; C5-Si6-O7-C8 127°; Si6-O7-C8-N9 -74°; O7-C8-N9-O10 19°,1.33
5,C4-C5-Si6-O7 48°; C5-Si6-O7-C8 -141°; Si6-O7-C8-N9 -64°; O7-C8-N9-O10 21°,1.59

### Cc1ccc([SiH2]OCc2ccc(N)cc2)cc1

conformer,shape,ΔE (kcal/mol)
1,C4-C5-Si6-O7 -49°; C5-Si6-O7-C8 -63°; Si6-O7-C8-C9 74°; O7-C8-C9-C10 -104°; C11-C12-N13-H29 -28°,0.00
2,C4-C5-Si6-O7 56°; C5-Si6-O7-C8 47°; Si6-O7-C8-C9 53°; O7-C8-C9-C10 68°; C11-C12-N13-H29 -156°,0.66
3,C4-C5-Si6-O7 -55°; C5-Si6-O7-C8 -47°; Si6-O7-C8-C9 -53°; O7-C8-C9-C10 110°; C11-C12-N13-H29 157°,0.66
4,C4-C5-Si6-O7 121°; C5-Si6-O7-C8 -48°; Si6-O7-C8-C9 -51°; O7-C8-C9-C10 -67°; C11-C12-N13-H29 -27°,0.67
5,C4-C5-Si6-O7 117°; C5-Si6-O7-C8 -51°; Si6-O7-C8-C9 -55°; O7-C8-C9-C10 108°; C11-C12-N13-H29 27°,0.75

### ClCCO[SiH2]C1CC1

conformer,shape,ΔE (kcal/mol)
1,Cl1-C2-C3-O4 -179°; C2-C3-O4-Si5 -98°; C3-O4-Si5-C6 62°; O4-Si5-C6-C7 -150°,0.00
2,Cl1-C2-C3-O4 -179°; C2-C3-O4-Si5 -179°; C3-O4-Si5-C6 -59°; O4-Si5-C6-C7 154°,0.14
3,Cl1-C2-C3-O4 -179°; C2-C3-O4-Si5 -106°; C3-O4-Si5-C6 -67°; O4-Si5-C6-C7 88°,0.62
4,Cl1-C2-C3-O4 179°; C2-C3-O4-Si5 180°; C3-O4-Si5-C6 -179°; O4-Si5-C6-C7 -152°,0.65
5,Cl1-C2-C3-O4 179°; C2-C3-O4-Si5 102°; C3-O4-Si5-C6 -55°; O4-Si5-C6-C7 -77°,0.76

### ClCO[SiH2]c1ccccc1

conformer,shape,ΔE (kcal/mol)
1,Cl1-C2-O3-Si4 -65°; C2-O3-Si4-C5 -41°; O3-Si4-C5-C6 95°,0.00
2,Cl1-C2-O3-Si4 70°; C2-O3-Si4-C5 -102°; O3-Si4-C5-C6 -98°,1.06
3,Cl1-C2-O3-Si4 67°; C2-O3-Si4-C5 155°; O3-Si4-C5-C6 142°,1.13
4,Cl1-C2-O3-Si4 -78°; C2-O3-Si4-C5 120°; O3-Si4-C5-C6 134°,1.17
5,Cl1-C2-O3-Si4 -101°; C2-O3-Si4-C5 27°; O3-Si4-C5-C6 66°,1.60

### ClC[SiH2]OCCc1ccccc1

conformer,shape,ΔE (kcal/mol)
1,Cl1-C2-Si3-O4 178°; C2-Si3-O4-C5 -80°; Si3-O4-C5-C6 122°; O4-C5-C6-C7 -64°; C5-C6-C7-C8 98°,0.00
2,Cl1-C2-Si3-O4 77°; C2-Si3-O4-C5 -51°; Si3-O4-C5-C6 123°; O4-C5-C6-C7 -61°; C5-C6-C7-C8 93°,0.19
3,Cl1-C2-Si3-O4 62°; C2-Si3-O4-C5 -79°; Si3-O4-C5-C6 -146°; O4-C5-C6-C7 -178°; C5-C6-C7-C8 91°,2.04
4,Cl1-C2-Si3-O4 -180°; C2-Si3-O4-C5 180°; Si3-O4-C5-C6 -180°; O4-C5-C6-C7 180°; C5-C6-C7-C8 88°,2.12

### ClC[SiH2]OCc1ccc(Cl)cc1

conformer,shape,ΔE (kcal/mol)
1,Cl1-C2-Si3-O4 176°; C2-Si3-O4-C5 80°; Si3-O4-C5-C6 -60°; O4-C5-C6-C7 109°,0.00
2,Cl1-C2-Si3-O4 -68°; C2-Si3-O4-C5 71°; Si3-O4-C5-C6 59°; O4-C5-C6-C7 57°,1.00
3,Cl1-C2-Si3-O4 -76°; C2-Si3-O4-C5 54°; Si3-O4-C5-C6 -96°; O4-C5-C6-C7 145°,1.08
4,Cl1-C2-Si3-O4 54°; C2-Si3-O4-C5 41°; Si3-O4-C5-C6 54°; O4-C5-C6-C7 56°,1.27
5,Cl1-C2-Si3-O4 179°; C2-Si3-O4-C5 166°; Si3-O4-C5-C6 63°; O4-C5-C6-C7 60°,1.28